Enthalpies of homolysis of Clc1nc[nH]n1, computed (isolated molecules, 298.15 K, ±1.8 kJ/mol):

bond,radicals formed,enthalpy of homolysis (kJ/mol)
C-Cl,chlorine atom ([Cl]) + [c]1nc[nH]n1,419.2
C-H,Clc1n[c][nH]n1 + hydrogen atom ([H]),497.2
N-H,ClC1=N[N]C=N1 + hydrogen atom ([H]),439.8